# Calculated bond lengths and angles (gas phase, atoms numbered as in the SMILES, hydrogens last)

## O=C(CO)c1cccc(-c2ccccc2)c1

bond: length (Å)
O1=C2: 1.216
C2-C3: 1.516
C3-O4: 1.396
C2-C5: 1.485
C5:C6: 1.395
C6:C7: 1.389
C7:C8: 1.389
C8:C9: 1.400
C9-C10: 1.479
C10:C11: 1.397
C11:C12: 1.389
C12:C13: 1.391
C13:C14: 1.390
C14:C15: 1.389
C9:C16: 1.393
C16:C5: 1.394
C15:C10: 1.397

angle: value (degrees)
O1-C2-C3: 118.5
O1-C2-C5: 122.0
C3-C2-C5: 119.4
C2-C3-O4: 110.8
C2-C5-C6: 121.6
C2-C5-C16: 118.4
C6-C5-C16: 119.9
C5-C6-C7: 119.6
C6-C7-C8: 120.2
C7-C8-C9: 121.0
C8-C9-C10: 120.9
C8-C9-C16: 118.4
C10-C9-C16: 120.7
C9-C10-C11: 120.6

## O=C(CO)c1cccc(Br)c1

bond: length (Å)
O1=C2: 1.216
C2-C3: 1.515
C3-O4: 1.396
C2-C5: 1.487
C5:C6: 1.395
C6:C7: 1.387
C7:C8: 1.392
C8:C9: 1.388
C9-Br10: 1.887
C9:C11: 1.387
C11:C5: 1.395

angle: value (degrees)
O1-C2-C3: 118.8
O1-C2-C5: 121.6
C3-C2-C5: 119.5
C2-C3-O4: 110.8
C2-C5-C6: 118.7
C2-C5-C11: 121.2
C6-C5-C11: 120.1
C5-C6-C7: 119.9
C6-C7-C8: 120.4
C7-C8-C9: 119.1
C8-C9-Br10: 119.5
C8-C9-C11: 121.3
Br10-C9-C11: 119.2
C9-C11-C5: 119.1

## O=C(CO)c1cccc(C(F)(F)F)c1

bond: length (Å)
O1=C2: 1.215
C2-C3: 1.515
C3-O4: 1.396
C2-C5: 1.488
C5:C6: 1.396
C6:C7: 1.386
C7:C8: 1.391
C8:C9: 1.390
C9-C10: 1.501
C10-F11: 1.336
C10-F12: 1.337
C10-F13: 1.340
C9:C14: 1.390
C14:C5: 1.393

angle: value (degrees)
O1-C2-C3: 118.9
O1-C2-C5: 121.5
C3-C2-C5: 119.6
C2-C3-O4: 110.8
C2-C5-C6: 118.6
C2-C5-C14: 121.6
C6-C5-C14: 119.8
C5-C6-C7: 120.2
C6-C7-C8: 120.1
C7-C8-C9: 119.7
C8-C9-C10: 119.9
C8-C9-C14: 120.6
C10-C9-C14: 119.5
C9-C10-F11: 111.9

## O=C(CO)c1cccc(Cl)c1

bond: length (Å)
O1=C2: 1.216
C2-C3: 1.515
C3-O4: 1.396
C2-C5: 1.487
C5:C6: 1.395
C6:C7: 1.387
C7:C8: 1.392
C8:C9: 1.388
C9-Cl10: 1.729
C9:C11: 1.387
C11:C5: 1.395

angle: value (degrees)
O1-C2-C3: 118.8
O1-C2-C5: 121.6
C3-C2-C5: 119.6
C2-C3-O4: 110.8
C2-C5-C6: 118.7
C2-C5-C11: 121.2
C6-C5-C11: 120.1
C5-C6-C7: 119.9
C6-C7-C8: 120.4
C7-C8-C9: 119.2
C8-C9-Cl10: 119.5
C8-C9-C11: 121.2
Cl10-C9-C11: 119.3
C9-C11-C5: 119.2

## O=C(CO)c1cccc(F)c1

bond: length (Å)
O1=C2: 1.216
C2-C3: 1.515
C3-O4: 1.396
C2-C5: 1.487
C5:C6: 1.395
C6:C7: 1.390
C7:C8: 1.389
C8:C9: 1.386
C9-F10: 1.340
C9:C11: 1.378
C11:C5: 1.396

angle: value (degrees)
O1-C2-C3: 118.8
O1-C2-C5: 121.7
C3-C2-C5: 119.5
C2-C3-O4: 110.8
C2-C5-C6: 121.8
C2-C5-C11: 118.0
C6-C5-C11: 120.2
C5-C6-C7: 120.0
C6-C7-C8: 120.3
C7-C8-C9: 118.6
C8-C9-F10: 118.5
C8-C9-C11: 122.5
F10-C9-C11: 119.0
C9-C11-C5: 118.4

## O=C(CS)c1cccc(-c2ccccc2)c1

bond: length (Å)
O1=C2: 1.215
C2-C3: 1.514
C3-S4: 1.816
C2-C5: 1.492
C5:C6: 1.396
C6:C7: 1.386
C7:C8: 1.391
C8:C9: 1.396
C9-C10: 1.479
C10:C11: 1.397
C11:C12: 1.389
C12:C13: 1.391
C13:C14: 1.391
C14:C15: 1.389
C9:C16: 1.396
C16:C5: 1.393
C15:C10: 1.397

angle: value (degrees)
O1-C2-C3: 119.1
O1-C2-C5: 121.2
C3-C2-C5: 119.8
C2-C3-S4: 110.7
C2-C5-C6: 118.1
C2-C5-C16: 122.3
C6-C5-C16: 119.7
C5-C6-C7: 119.8
C6-C7-C8: 120.3
C7-C8-C9: 120.8
C8-C9-C10: 121.1
C8-C9-C16: 118.5
C10-C9-C16: 120.4
C9-C10-C11: 120.8